Calculated conformers (gas phase, atoms numbered as in the SMILES, hydrogens last, ±0.1 kcal/mol)

C#CC/C=C\C=C\C(=C)C:

conformer: shape | relative energy (kcal/mol)
1: C2-C3-C4-C5 -124°; C4-C5-C6-C7 -179°; C6-C7-C8-C9 -180° | 0.00
2: C2-C3-C4-C5 -118°; C4-C5-C6-C7 -180°; C6-C7-C8-C9 180° | 0.02
3: C2-C3-C4-C5 84°; C4-C5-C6-C7 -180°; C6-C7-C8-C9 -180° | 0.36
4: C2-C3-C4-C5 -101°; C4-C5-C6-C7 40°; C6-C7-C8-C9 -179° | 2.25
5: C2-C3-C4-C5 -142°; C4-C5-C6-C7 -39°; C6-C7-C8-C9 179° | 2.76

C#CC/C=N/OC(=O)COC(F)(F)F:

1: C2-C3-C4-N5 122°; C4-N5-O6-C7 176°; N5-O6-C7-O8 179°; O6-C7-C9-O10 179°; C7-C9-O10-C11 97° | 0.00
2: C2-C3-C4-N5 -122°; C4-N5-O6-C7 -176°; N5-O6-C7-O8 -179°; O6-C7-C9-O10 179°; C7-C9-O10-C11 -180° | 0.05
3: C2-C3-C4-N5 126°; C4-N5-O6-C7 -169°; N5-O6-C7-O8 2°; O6-C7-C9-O10 -12°; C7-C9-O10-C11 -91° | 0.30
4: C2-C3-C4-N5 -128°; C4-N5-O6-C7 175°; N5-O6-C7-O8 -4°; O6-C7-C9-O10 -19°; C7-C9-O10-C11 -88° | 0.37
5: C2-C3-C4-N5 -127°; C4-N5-O6-C7 -178°; N5-O6-C7-O8 1°; O6-C7-C9-O10 -176°; C7-C9-O10-C11 94° | 0.43

C#CC/C=N\OC(=O)COC(F)(F)F:

1: C2-C3-C4-N5 177°; C4-N5-O6-C7 -180°; N5-O6-C7-O8 180°; O6-C7-C9-O10 178°; C7-C9-O10-C11 98° | 0.00
2: C2-C3-C4-N5 -178°; C4-N5-O6-C7 178°; N5-O6-C7-O8 179°; O6-C7-C9-O10 180°; C7-C9-O10-C11 97° | 0.00
3: C2-C3-C4-N5 -179°; C4-N5-O6-C7 170°; N5-O6-C7-O8 -2°; O6-C7-C9-O10 12°; C7-C9-O10-C11 91° | 0.63

CN(C)c1nc2cc(/N=N/[C@H]3Cc4cnccc4N3)ncc2s1:

1: C1-N2-C4-N5 -12°; C7-C8-N9-N10 -22°; N9-N10-C11-C12 -125° | 0.00
2: C1-N2-C4-N5 -12°; C7-C8-N9-N10 -23°; N9-N10-C11-C12 -126° | 0.01
3: C1-N2-C4-N5 166°; C7-C8-N9-N10 -27°; N9-N10-C11-C12 -128° | 0.04
4: C1-N2-C4-N5 -167°; C7-C8-N9-N10 -30°; N9-N10-C11-C12 -130° | 0.05
5: C1-N2-C4-N5 -167°; C7-C8-N9-N10 22°; N9-N10-C11-C12 118° | 1.23

C#CCC(=S)OCC#N:

1: C2-C3-C4-S5 -116°; C3-C4-O6-C7 -179°; C4-O6-C7-C8 -77° | 0.00
2: C2-C3-C4-S5 -109°; C3-C4-O6-C7 -177°; C4-O6-C7-C8 -177° | 0.04
3: C2-C3-C4-S5 114°; C3-C4-O6-C7 178°; C4-O6-C7-C8 -76° | 0.26
4: C2-C3-C4-S5 111°; C3-C4-O6-C7 -8°; C4-O6-C7-C8 -73° | 6.91

Cc1nnc(/N=N/c2cccnc2CO)[nH]1:

1: N4-C5-N6-N7 -179°; N6-N7-C8-C9 5°; N12-C13-C14-O15 2°; C13-C14-O15-H25 -2°; hydrogen bond O15-H···N12 1.97 Å | 0.00
2: N4-C5-N6-N7 179°; N6-N7-C8-C9 175°; N12-C13-C14-O15 3°; C13-C14-O15-H25 -4°; hydrogen bond O15-H···N12 1.94 Å | 1.76
3: N4-C5-N6-N7 7°; N6-N7-C8-C9 2°; N12-C13-C14-O15 127°; C13-C14-O15-H25 71°; hydrogen bond O15-H···N7 2.18 Å | 4.72